Enthalpies of isomers of C6H10BrN, calculated (isolated molecules, 298.15 K, from a machine-learned potential, ±0.18 kcal/mol)

isomer: ΔH relative to the lowest isomer listed (kcal/mol)
- BrC/N=C\CC1CC1: 2.6
- BrC/N=C/CC1CC1: 0.0